Bonds broken and formed, computed (gas phase, 298.15 K, bond dissociation enthalpies in kJ/mol, machine-learned potential, ±2 kJ/mol):

C=CCNc1cccc(Br)c1 + [H][H] → C=C + CNc1cccc(Br)c1: ΔH -27 kJ/mol
  broken: C-C in C=CCNc1cccc(Br)c1 384, H-H in [H][H] 435
  formed: C-H in C=C 462, C-H in CNc1cccc(Br)c1 384

C=CCNc1cccc(C(C)(C)C)c1 + F → C=CF + CNc1cccc(C(C)(C)C)c1: ΔH 53 kJ/mol
  broken: C-C in C=CCNc1cccc(C(C)(C)C)c1 384, F-H in F 570
  formed: C-F in C=CF 519, C-H in CNc1cccc(C(C)(C)C)c1 382

C=CCNc1cccc(C(F)(F)F)c1 + S → C=CS + CNc1cccc(C(F)(F)F)c1: ΔH 20 kJ/mol
  broken: C-C in C=CCNc1cccc(C(F)(F)F)c1 385, S-H in S 380
  formed: C-S in C=CS 361, C-H in CNc1cccc(C(F)(F)F)c1 384

C=CCNc1cccc(C=C)c1 + F → C=Cc1cccc(NCF)c1 + C=C: ΔH 35 kJ/mol
  broken: C-C in C=CCNc1cccc(C=C)c1 384, F-H in F 570
  formed: C-F in C=Cc1cccc(NCF)c1 457, C-H in C=C 462